**Geometry (calculated, gas phase, Å, at the energy minimum)**

42
C20H19ClN2
H -1.2245 2.6651 -1.7553
H 4.1257 4.6012 2.3317
C 1.7566 2.3053 1.2409
C -1.0243 -0.8192 -1.0160
C 0.0268 1.5533 -0.3757
C -2.1026 -6.6800 -0.5447
H 0.3255 2.1530 -2.4352
C 3.2280 3.9963 2.4535
H 1.8987 1.6466 2.1015
C -2.6686 -4.5654 -2.0755
C 1.5332 1.4267 -0.0099
H 2.3898 4.6833 2.5737
H -0.6745 -3.1363 0.2915
C -0.6075 2.1173 0.9143
C -2.9437 -3.4189 -2.8572
C -1.3021 -3.2039 -0.5849
H -0.7650 1.3024 1.6230
H -3.8100 -6.0039 -3.2263
Cl 2.9821 4.2943 -0.2041
C 3.3598 3.1560 3.6420
H 0.2727 3.5001 -1.2996
C -1.8459 -4.4578 -0.9353
C 0.4478 3.0755 1.4539
N -2.9050 -6.9036 -1.6215
C -0.5513 0.2579 -0.7315
H 0.2832 3.3295 2.5003
C -1.5748 -2.0930 -1.3566
H -2.6075 -1.3254 -3.0926
C -2.4083 -2.2105 -2.5061
H -1.5714 2.5857 0.7195
N -1.5671 -5.5473 -0.1637
H 2.1471 1.7540 -0.8486
H 3.5729 1.8228 5.4629
H -3.5779 -3.5102 -3.7291
C -3.1722 -5.8533 -2.3615
C 3.4708 2.4419 4.6064
H 1.7877 0.3899 0.2015
H 3.8826 2.5268 1.0201
H -1.8893 -7.5502 0.0614
H 0.4543 4.0033 0.8797
C -0.1649 2.5321 -1.5397
C 3.0132 3.1586 1.1930
SMILES: C#CC[C@H](Cl)[C@H]1CC[C@](C)(C#Cc2ccc3cncnc3c2)C1

42
C20H19ClN2
C -0.4419 -0.0567 1.0973
C 1.2231 -2.7669 0.2946
C -0.8182 0.9045 0.4666
H 4.0803 -2.5131 -1.6650
H 1.5459 -3.7138 0.7362
H 0.6222 -0.1237 3.5929
H 0.3147 -1.8427 3.8823
H -1.9157 -2.1999 1.4123
H -0.3767 1.1620 -2.1265
C -1.3111 3.0401 -2.5294
H -0.6095 -3.8353 -0.2543
C 3.5568 -2.6715 -0.7231
H -1.0368 -0.7210 3.6563
H 3.8336 -1.8526 -0.0579
N -3.0311 5.1799 -0.0499
C 3.9678 -3.9480 -0.1416
C -0.8551 -2.4448 1.4276
H -3.9326 6.9700 -0.4361
C -1.2361 2.0104 -0.3355
C -3.3824 6.1431 -0.8646
H -0.5989 -2.1199 -0.6827
Cl 1.6893 -1.0886 -1.8286
C 4.2780 -5.0123 0.3315
H 2.0191 -2.0121 2.1822
H -0.6958 -3.2463 2.1543
C -1.9325 3.0667 0.2141
C -2.0283 4.1282 -1.9787
C -0.0239 -0.9619 3.3362
C 1.4311 -1.6467 1.3399
N -3.1400 6.2363 -2.2010
C -0.2911 -2.8459 0.0717
C -2.4732 5.2377 -2.7302
H 4.5645 -5.9466 0.7465
C 0.0153 -1.2387 1.8358
H 1.9497 -0.7857 0.9203
H -2.1785 3.0893 1.2654
C -2.3396 4.1429 -0.6031
C -0.9236 2.0038 -1.7261
H -2.2660 5.2866 -3.7942
H 1.7748 -3.4149 -1.6769
C 2.0489 -2.6309 -0.9730
H -1.0762 3.0392 -3.5857
SMILES: C#CC[C@H](Cl)[C@@H]1CC[C@](C)(C#Cc2ccc3cncnc3c2)C1

33
C11H16N4OS
C 0.3756 -1.8883 -0.1390
H -4.8899 0.4845 1.1954
C 1.6577 -4.1673 -0.8195
H 2.9459 2.6155 1.1642
O 1.0358 0.3347 -0.4782
C -3.0713 -0.5777 1.6942
C 0.1220 -0.4912 0.0111
H -3.4755 1.0081 0.2771
N -0.4842 -2.7676 0.3132
N -1.6160 -2.3351 0.9222
H 2.0685 2.3704 2.6620
C 2.1566 2.0318 1.6333
H 0.7636 -4.4885 -1.3443
H 0.9978 1.4647 -4.8501
H 1.5993 -4.4785 0.2187
H -2.8122 0.0969 2.5117
H 2.5438 -4.5852 -1.2907
H 0.1129 1.9252 1.5104
H 1.6743 3.4954 -1.2030
C 1.2132 1.7403 -3.8481
S 1.8481 -2.3824 -0.9340
C -1.8060 -1.0393 1.0423
H -4.2644 -0.5221 -0.1117
C -3.9813 0.1432 0.7029
C 0.7615 1.7755 -0.3598
H -0.2630 1.9260 -0.6911
N -0.9579 -0.0686 0.6054
C 1.7448 2.4153 -1.3266
C 1.4664 2.0482 -2.7116
H -3.5683 -1.4490 2.1139
N 0.8856 2.2721 0.9609
H 2.4577 0.9802 1.6350
H 2.7590 2.1126 -1.0662
SMILES: C#CC[C@H](NC)Oc1nc(CC)nnc1SC

43
C14H21N3O5
H 1.5255 -2.3448 -0.4191
O 1.6367 1.1932 -0.8038
H 1.3984 0.3290 -3.2127
H -1.3982 -1.9909 -0.0073
C 0.4762 -2.6107 1.4328
H -0.2571 0.8152 -1.5319
C 2.4196 -1.0859 1.1171
H 3.9268 -2.3356 0.2193
C -0.4280 -2.2855 -3.4810
N 0.0433 -1.7789 2.5432
C 1.1979 -0.4359 -2.4618
C 1.1925 -1.7213 0.4162
H -0.8428 0.0599 2.9400
O 3.8463 -0.6178 -0.8323
H -2.7246 0.5705 -0.4823
C -0.8277 -0.2040 0.8290
C -3.2826 4.8557 -0.1472
O -4.0263 2.5292 -1.1240
H -3.2055 5.0273 -1.2170
O -2.5968 3.6481 0.2110
H -1.0724 -3.0190 -3.8971
N -1.2147 -1.0409 -0.3063
H -0.3291 -3.1934 0.9608
H 4.5477 -0.9332 1.0858
H 2.5072 -1.5289 2.1101
H 3.3840 0.2254 -0.7526
C 0.2116 -0.6861 -0.1226
C 0.2945 -1.4409 -3.0150
O -0.5806 2.1256 1.2127
H -4.3300 4.7911 0.1329
H 2.2532 -0.0235 1.2934
N -2.4064 1.4049 -0.0079
C -1.2458 1.2439 0.7134
C 3.7520 -1.2761 0.4169
H 1.1911 -3.3365 1.8196
H -2.7811 5.6396 0.4069
C -3.0885 2.5637 -0.3700
C -0.9555 -0.7627 2.2331
H -0.2706 -2.3425 3.3186
H 2.1529 -0.8963 -2.2112
C 0.6402 0.2699 -1.2273
H 1.2514 1.7398 -0.1078
H -1.9845 -1.1404 2.3253
SMILES: C#CC[C@H](O)[C@]12N[C@@]1(C(=O)NC(=O)OC)CNC[C@@H]2CCO

43
C14H21N3O5
H -1.5411 1.0451 -2.0844
H -1.0323 -2.2405 1.6398
N 0.7190 -3.0075 0.8452
C 1.6739 2.6724 -0.3605
N -1.9474 0.3753 1.5427
H 4.0321 -0.6551 -2.4585
H 0.3267 -1.3917 -2.1144
C 0.3832 -2.8552 -0.5631
C -5.1879 1.7084 1.9335
C 0.2806 2.2409 -0.4462
O -2.9104 1.6110 3.2444
C 2.8313 3.0015 -0.2934
H 2.3910 -0.7776 -4.0682
O -4.0463 1.0523 1.3729
H -0.1833 2.2984 0.5373
O -1.2522 0.5606 -1.3084
H -5.9737 1.6009 1.1952
O 2.2813 -0.0835 -3.4156
H 3.8481 3.3005 -0.2278
H -0.2628 2.9381 -1.0870
H 1.7179 -2.9000 0.9749
O -0.1385 1.1098 2.7609
H 0.7730 -3.7111 -1.1164
C 2.9787 -0.4719 -2.2331
H -5.4728 1.2366 2.8700
C -2.9612 1.0816 2.1725
C 2.3748 -1.6933 -1.5660
H 2.4852 -2.5568 -2.2302
H 0.3909 -2.0503 2.6647
C -0.6055 0.4095 1.8964
C 0.2275 -0.5814 1.1255
H -4.9700 2.7575 2.1141
C 0.1326 0.8500 -1.0741
H 1.7650 0.7559 1.0760
H 2.9577 -1.8995 -0.6654
H -0.7064 -2.8914 -0.6360
H 0.6594 0.8632 -2.0304
C 0.0350 -2.0059 1.6348
N 1.6017 -0.2156 0.8247
H -2.1527 0.0355 0.6137
C 0.8964 -1.5585 -1.1974
C 0.6474 -0.3484 -0.2926
H 2.9337 0.3901 -1.5700
SMILES: C#CC[C@H](O)[C@@]12N[C@]1(C(=O)NC(=O)OC)CNC[C@@H]2CCO

34
C16H13ClFNOS
C -0.1804 -1.0584 1.9055
H 1.0656 -0.9544 3.6295
H 3.7394 -2.0999 2.9717
C -1.5209 -1.2597 -0.2349
H -0.7306 -2.5063 -1.7798
H -0.7478 -0.8166 -2.1927
H -4.5820 -2.0941 -3.4671
C -2.6034 -1.7892 -2.4040
S -2.5040 0.2806 0.0099
C 0.5117 2.9829 0.0267
H -2.1663 -2.0092 0.2314
C 0.5665 3.3753 -1.3052
C 3.5645 -1.1522 2.4623
H 1.2068 3.4165 0.7302
C -0.3297 2.8255 -2.2133
C -3.6566 -1.9513 -2.9672
O -1.3078 -0.9443 2.6556
C -1.3143 1.4929 -0.4848
H -0.4690 1.7440 1.4742
C -1.2707 1.8917 -1.8201
H 2.9626 -1.2812 -0.2051
H -1.9896 -0.5186 2.1122
C 2.2156 -1.1424 1.8059
H 4.3551 -1.0148 1.7277
C 1.0445 -1.0489 2.5515
F -0.2851 3.2051 -3.4907
N 0.9080 -1.2574 -0.2087
H 3.6451 -0.3594 3.2045
H -1.9579 1.4852 -2.5486
C -1.3326 -1.6001 -1.7115
C -0.2117 -1.1933 0.5084
C 2.0825 -1.2283 0.4240
C -0.4268 2.0465 0.4380
Cl 1.7192 4.5335 -1.8354
SMILES: C#CC[C@H](Sc1ccc(Cl)c(F)c1)c1ncc(C)cc1O